A relaxed molecule: calculated positions (Å); atoms in the order of the SMILES, hydrogens last

C=C[C@H](N/C=C\N)C(C)=O

Double bonds: C1=C2, C5=C6, C8=O10

22
C=C[C@H](N/C=C\N)C(C)=O
C -0.58 -0.25 -2.66
C -0.42 -0.69 -1.41
C -0.56 0.17 -0.18
N 0.59 0.15 0.70
C 1.85 0.37 0.12
C 2.97 0.33 0.86
N 2.96 0.00 2.22
C -1.77 -0.34 0.59
C -3.12 0.14 0.12
O -1.63 -1.10 1.52
H -0.47 -0.90 -3.51
H -0.83 0.79 -2.85
H -0.16 -1.72 -1.22
H -0.76 1.20 -0.50
H 0.54 -0.66 1.30
H 1.89 0.59 -0.93
H 3.93 0.47 0.40
H 3.77 0.34 2.72
H 2.11 0.30 2.68
H -3.18 0.11 -0.96
H -3.25 1.18 0.44
H -3.90 -0.47 0.56